Calculated tautomeric equilibria (isolated molecules, 298.15 K, ±0.7 kcal/mol)

tautomer A	tautomer B	ΔH (A to B) (kcal/mol)	ΔG (A to B) (kcal/mol)
O=S(=O)(C=CO)NCCc1ccccc1	O=CCS(=O)(=O)NCCc1ccccc1	-6.6	-6.6